**Enthalpies of homolysis of C[Si](C)(C)C1CC1C=COC(F)(F)F, computed (gas phase, 298.15 K, ±2 kJ/mol)**

bond  radicals formed                         enthalpy of homolysis (kJ/mol)
C-O   C[Si](C)(C)C1CC1C=C[O] + F[C](F)F       318.5
C-Si  [CH3] + C[Si](C)C1CC1C=COC(F)(F)F       394.5
C-H   C[Si](C)(C)C1C[C]1C=COC(F)(F)F + [H]    396.8
C-Si  C[Si](C)C + FC(F)(F)OC=CC1[CH]C1        423.4
C-H   C[Si](C)(C)[C]1CC1C=COC(F)(F)F + [H]    428.0
C-H   [CH2][Si](C)(C)C1CC1C=COC(F)(F)F + [H]  428.2
C-H   C[Si](C)(C)C1[CH]C1C=COC(F)(F)F + [H]   456.2
C-H   C[Si](C)(C)C1CC1[C]=COC(F)(F)F + [H]    460.5
C-O   [CH]=CC1CC1[Si](C)(C)C + [O]C(F)(F)F    465.6
C-C   C[Si](C)(C)C1[CH]C1 + [CH]=COC(F)(F)F   477.2
C-H   C[Si](C)(C)C1CC1C=[C]OC(F)(F)F + [H]    477.7
C-F   C[Si](C)(C)C1CC1C=CO[C](F)F + [F]       542.3